Bonds broken and formed, computed (gas phase, 298.15 K, bond dissociation enthalpies in kJ/mol, from a machine-learned potential, ±2 kJ/mol)

CC(=O)C(O)C(F)(F)F + [H][H] -> OCC(F)(F)F + CC=O: ΔH -7.9 kJ/mol
  broken: C-C in CC(=O)C(O)C(F)(F)F 334.0, H-H in [H][H] 435.4
  formed: C-H in OCC(F)(F)F 404.4, C-H in CC=O 372.9